Bond lengths and angles of Cc1nnc(C(=O)N[C@H]2CCC[C@@H](C(F)(F)F)OC2)o1, computed (isolated molecules, atoms numbered as in the SMILES, hydrogens last)

| bond | length (Å) |
| --- | --- |
| C1-C2 | 1.477 |
| C2:N3 | 1.292 |
| N3:N4 | 1.396 |
| N4:C5 | 1.289 |
| C5-C6 | 1.490 |
| C6=O7 | 1.217 |
| C6-N8 | 1.347 |
| N8-C9 | 1.452 |
| C9-C10 | 1.536 |
| C10-C11 | 1.530 |
| C11-C12 | 1.531 |
| C12-C13 | 1.525 |
| C13-C14 | 1.519 |
| C14-F15 | 1.334 |
| C14-F16 | 1.341 |
| C14-F17 | 1.332 |
| C13-O18 | 1.410 |
| O18-C19 | 1.419 |
| C5:O20 | 1.347 |
| O20:C2 | 1.357 |
| C19-C9 | 1.516 |

| angle | value (degrees) |
| --- | --- |
| C1-C2-N3 | 128.5 |
| C1-C2-O20 | 118.7 |
| N3-C2-O20 | 112.8 |
| C2-N3-N4 | 105.9 |
| N3-N4-C5 | 106.0 |
| N4-C5-C6 | 127.1 |
| N4-C5-O20 | 113.2 |
| C6-C5-O20 | 119.7 |
| C5-C6-O7 | 121.9 |
| C5-C6-N8 | 112.6 |
| O7-C6-N8 | 125.5 |
| C6-N8-C9 | 121.3 |
| N8-C9-C10 | 111.1 |
| N8-C9-C19 | 108.5 |